A distorted molecule: calculated positions (Å) and forces (kJ/mol/Å, ±0.9); atoms in the order of the SMILES, hydrogens last

O=C[C@H](/C=C\CCO)c1ccc([N+](=O)[O-])cc1:

Energy above the relaxed shape: 172.0 kJ/mol

{"atoms": ["O", "C", "C", "C", "C", "C", "C", "O", "C", "C", "C", "C", "N", "O", "O", "C", "C", "H", "H", "H", "H", "H", "H", "H", "H", "H", "H", "H", "H", "H"],
 "positions": [[-2.857, 0.815, -0.793], [-1.881, 1.061, -0.213], [-0.502, 0.378, -0.331], [-0.684, -0.864, -1.069], [-0.164, -1.042, -2.391], [0.533, -0.108, -3.251], [-0.399, 0.654, -4.165], [-1.265, 1.462, -3.31], [0.093, 0.072, 1.033], [1.332, 0.441, 1.339], [1.892, 0.145, 2.641], [1.105, -0.435, 3.5], [1.617, -0.725, 4.83], [0.886, -1.335, 5.593], [2.821, -0.405, 5.031], [-0.184, -0.814, 3.206], [-0.7, -0.455, 2.042], [-1.834, 1.936, 0.587], [0.159, 1.091, -0.824], [-1.18, -1.672, -0.662], [-0.338, -1.982, -2.845], [1.218, -0.567, -3.884], [1.166, 0.573, -2.618], [0.147, 1.409, -4.671], [-1.031, 0.023, -4.694], [-1.881, 0.946, -2.866], [1.997, 0.938, 0.58], [2.953, 0.358, 2.874], [-0.855, -1.317, 3.958], [-1.742, -0.803, 1.669]],
 "forces": [[-262.2, -96.7, -183.5], [340.3, 267.3, 351.9], [-56.2, -0.4, 81.0], [299.4, 32.6, -572.7], [-184.2, -38.9, 398.0], [65.3, 198.5, 103.2], [-52.1, 176.1, 362.5], [179.4, 163.2, -159.6], [-183.1, 120.2, -88.7], [396.6, 75.7, 56.3], [238.9, 213.2, -381.8], [-118.5, -136.3, 265.9], [198.1, -28.9, 7.5], [45.5, 37.3, 23.7], [-205.8, -52.9, 31.8], [-186.2, -103.6, 303.9], [-309.4, -147.0, -326.0], [-23.9, -114.6, -109.8], [-12.7, -1.9, -24.0], [-98.1, -135.9, 94.4], [-38.2, -98.9, -17.9], [128.3, -132.4, -94.1], [-73.5, -9.0, -72.1], [31.8, 18.0, -111.8], [-60.2, -108.2, -156.3], [-155.4, -162.9, 102.1], [-74.1, -57.9, 84.9], [-98.0, -0.2, -16.1], [112.9, 59.6, -72.6], [155.3, 64.9, 119.8]]}